Conformers of OCN(c1nnn[nH]1)[C@@](O)(CO)SCF (calculated, isolated molecules, atoms numbered as in the SMILES, hydrogens last, machine-learned potential, ±0.4 kJ/mol):

conformer: shape | relative energy (kJ/mol)
1: H16-O1-C2-N3 75°; O1-C2-N3-C4 -72°; C2-N3-C4-N5 7°; C2-N3-C9-O10 -151°; N3-C9-O10-H20 88°; hydrogen bond O1-H···N5 2.28 Å; hydrogen bond O10-H···O12 2.09 Å; hydrogen bond O12-H···O1 2.00 Å | 0.00
2: H16-O1-C2-N3 -61°; O1-C2-N3-C4 -69°; C2-N3-C4-N5 -170°; C2-N3-C9-O10 -146°; N3-C9-O10-H20 -47°; hydrogen bond O1-H···O12 2.04 Å; hydrogen bond O10-H···N5 1.85 Å | 0.74
3: H16-O1-C2-N3 66°; O1-C2-N3-C4 66°; C2-N3-C4-N5 160°; C2-N3-C9-O10 41°; N3-C9-O10-H20 -157°; hydrogen bond O1-H···O10 2.26 Å; hydrogen bond N8-H···O1 2.25 Å; hydrogen bond O12-H···N5 1.93 Å | 10.69
4: H16-O1-C2-N3 66°; O1-C2-N3-C4 67°; C2-N3-C4-N5 154°; C2-N3-C9-O10 41°; N3-C9-O10-H20 159°; hydrogen bond N8-H···O1 2.28 Å; hydrogen bond O10-H···O12 2.05 Å | 14.48
5: H16-O1-C2-N3 -72°; O1-C2-N3-C4 73°; C2-N3-C4-N5 -14°; C2-N3-C9-O10 172°; N3-C9-O10-H20 -85°; hydrogen bond O1-H···N5 2.21 Å | 14.86